Calculated proton affinities (isolated molecules, 298.15 K, ±2 kJ/mol)

CSc1cccc(C=CCC=O)c1:

ion formed: atom; proton affinity (kJ/mol)
- C[SH+]c1cccc(C=CCC=O)c1: S; 850.1
- CSc1cccc(C=CCC=[OH+])c1: O; 821.3

CSc1cccc(C=CCCc2ccccc2)c1:

- C[SH+]c1cccc(C=CCCc2ccccc2)c1: S; 858.3

CSc1cccc(C=CCN)c1:

- CSc1cccc(C=CC[NH3+])c1: N; 937.2
- C[SH+]c1cccc(C=CCN)c1: S; 856.3

CSc1cccc(C=CCO)c1:

- C[SH+]c1cccc(C=CCO)c1: S; 853.8
- CSc1cccc(C=CC[OH2+])c1: O; 820.1

CSc1cccc(C=CC[N+](=O)[O-])c1:

- C[SH+]c1cccc(C=CC[N+](=O)[O-])c1: S; 840.6

Cc1cccc(C=CCC#N)c1:

- Cc1cccc(C=CCC#[NH+])c1: N; 805.4

Cc1cccc(C=CCC=O)c1:

- Cc1cccc(C=CCC=[OH+])c1: O; 824.0

Cc1cccc(C=CCCN)c1:

- Cc1cccc(C=CCC[NH3+])c1: N; 945.8